Reaction enthalpies from bond strengths (computed, isolated molecules, 298.15 K, bond dissociation enthalpies in kJ/mol, machine-learned potential, ±2 kJ/mol):

CCc1cccc([N+](=O)[O-])c1 + chloromethane, CCl → nitromethane, C[N+](=O)[O-] + CCc1cccc(Cl)c1
Broken: N-C in CCc1cccc([N+](=O)[O-])c1 309, C-Cl in chloromethane, CCl 350
Formed: N-C in nitromethane, C[N+](=O)[O-] 253, C-Cl in CCc1cccc(Cl)c1 406
ΔH = 659 - 659 = 0 kJ/mol